# Computed reaction enthalpies from bond strengths (isolated molecules, 298.15 K, bond dissociation enthalpies in kcal/mol, from a machine-learned potential, ±0.5 kcal/mol)

COCNC(=O)C(N)C(=O)O + hydrogen ([H][H]) -> COCNC(=O)CN + formic acid (O=CO)
Broken: C-C in COCNC(=O)C(N)C(=O)O 84.9, H-H in hydrogen ([H][H]) 104.1
Formed: C-H in COCNC(=O)CN 89.5, C-H in formic acid (O=CO) 98.4
ΔH = 189.0 - 187.9 = 1.1 kcal/mol